Electron affinities of radicals (computed, isolated molecules, 298.15 K, ±0.5 kcal/mol)

radical	anion	electron affinity (kcal/mol)
CC(=O)[C]1CCN1	CC(=O)[C-]1CCN1	22.2
CC(=O)C1CC[N]1	CC(=O)C1CC[N-]1	24.3
[CH2]C(=O)C1CCN1	[CH2-]C(=O)C1CCN1	47.3
N#C[CH]N=CCS	N#C[CH-]N=CCS	47.8
[CH2]C(=O)Nc1cccc2cc(F)[nH]c12	[CH2-]C(=O)Nc1cccc2cc(F)[nH]c12	56.5
N#CCN=CC[S]	N#CCN=CC[S-]	62.0
CN(CO)C(=O)[CH]C=O	CN(CO)C(=O)[CH-]C=O	66.3
CC(=O)Nc1cccc2c1[N]C(F)=C2	CC(=O)Nc1cccc2cc(F)[n-]c12	66.6
CC(=O)[N]c1cccc2cc(F)[nH]c12	CC(=O)[N-]c1cccc2cc(F)[nH]c12	66.9
CN(C[O])C(=O)CC=O	CN(C[O-])C(=O)CC=O	69.0